Proton affinities (computed, isolated molecules, 298.15 K, ±0.6 kcal/mol):

**OCC(CNc1nc2c([nH]1)COCC2)n1ccnn1**

ion formed	atom	proton affinity (kcal/mol)
OCC(CNc1[nH]c2c([nH+]1)CCOC2)n1ccnn1	N	239.4
OCC(CNc1nc2c([nH]1)COCC2)n1cc[nH+]n1	N	229.4
OCC(C[NH2+]c1nc2c([nH]1)COCC2)n1ccnn1	N	220.4

**OCC(F)(C=NO)c1nnsc1Cl**

ion formed	atom	proton affinity (kcal/mol)
OCC(F)(C=NO)c1[nH+]nsc1Cl	N	211.0
OCC(F)(C=[NH+]O)c1nnsc1Cl	N	204.6
OCC(F)(C=NO)c1n[nH+]sc1Cl	N	200.9
OCC(F)(C=N[OH2+])c1nnsc1Cl	O	185.9

**OCC(F)c1ncsn1**

ion formed	atom	proton affinity (kcal/mol)
OCC(F)c1nsc[nH+]1	N	212.3

**OCC(NO)c1ccc2nncnc2c1**

ion formed	atom	proton affinity (kcal/mol)
OCC(NO)c1ccc2n[nH+]cnc2c1	N	221.9
OCC(NO)c1ccc2[nH+]ncnc2c1	N	218.4
OCC(NO)c1ccc2nnc[nH+]c2c1	N	214.0
OCC([NH2+]O)c1ccc2nncnc2c1	N	213.1
ONC(C[OH2+])c1ccc2nncnc2c1	O	194.8

**OCC(O)c1ccc(C(F)(F)F)nc1**

ion formed	atom	proton affinity (kcal/mol)
OCC(O)c1ccc(C(F)(F)F)[nH+]c1	N	217.6
OCC([OH2+])c1ccc(C(F)(F)F)nc1	O	187.5
OC(C[OH2+])c1ccc(C(F)(F)F)nc1	O	186.4

**OCC1(B(O)O)CCC(COC2Cc3ccccc3N2)C1**

ion formed	atom	proton affinity (kcal/mol)
OCC1(B(O)O)CCC(COC2Cc3ccccc3[NH2+]2)C1	N	217.2
OB(O)C1(C[OH2+])CCC(COC2Cc3ccccc3N2)C1	O	203.7